A relaxed molecule, calculated positions (Å). Atoms in the order of the SMILES, hydrogens last

atom x y z
C1 -0.131 2.161 0.757
N2 0.314 1.533 -0.476
C3 -0.217 2.249 -1.623
C4 0.024 0.094 -0.548
C5 -1.408 -0.268 -0.236
C6 -1.763 -1.362 0.440
C7 -0.771 -2.370 0.943
C8 0.599 -2.165 0.307
C9 0.989 -0.696 0.326
N10 2.336 -0.516 -0.200
H11 0.286 1.646 1.619
H12 -1.225 2.175 0.863
H13 0.224 3.190 0.773
H14 0.122 3.284 -1.587
H15 0.156 1.796 -2.540
H16 -1.315 2.256 -1.660
H17 0.249 -0.193 -1.581
H18 -2.179 0.406 -0.591
H19 -2.813 -1.547 0.638
H20 -0.699 -2.292 2.033
H21 -1.136 -3.378 0.739
H22 1.355 -2.756 0.828
H23 0.587 -2.502 -0.732
H24 0.885 -0.338 1.361
H25 2.509 0.478 -0.302
H26 3.022 -0.883 0.447

SMILES: CN(C)[C@@H]1C=CCC[C@H]1N